Bonds broken and formed, computed (isolated molecules, 298.15 K, bond dissociation enthalpies in kcal/mol, from a machine-learned potential, ±0.7 kcal/mol)

COC(=O)c1cccc(C(=O)CCl)c1 + OO → COC(=O)c1cccc(O)c1 + O=C(O)CCl
Broken: C-C in COC(=O)c1cccc(C(=O)CCl)c1 97.4, O-O in OO 50.1
Formed: C-O in COC(=O)c1cccc(O)c1 111.9, C-O in O=C(O)CCl 107.3
ΔH = 147.5 - 219.2 = -71.7 kcal/mol

COC(=O)c1cccc(C(=O)CS(C)(=O)=O)c1 + OO → COC(=O)c1cccc(C(=O)O)c1 + CS(=O)(=O)CO
Broken: C-C in COC(=O)c1cccc(C(=O)CS(C)(=O)=O)c1 85.9, O-O in OO 50.1
Formed: C-O in COC(=O)c1cccc(C(=O)O)c1 109.8, C-O in CS(=O)(=O)CO 97.1
ΔH = 136.0 - 206.9 = -70.9 kcal/mol

COC(=O)c1cccc(C(=O)C[N+](=O)[O-])c1 + ClCl → COC(=O)c1cccc(C(=O)C(Cl)[N+](=O)[O-])c1 + Cl
Broken: C-H in COC(=O)c1cccc(C(=O)C[N+](=O)[O-])c1 98.0, Cl-Cl in ClCl 57.8
Formed: C-Cl in COC(=O)c1cccc(C(=O)C(Cl)[N+](=O)[O-])c1 74.8, H-Cl in Cl 103.0
ΔH = 155.8 - 177.8 = -22.0 kcal/mol